**Conformers (computed, gas phase, atoms numbered as in the SMILES, hydrogens last, from a machine-learned potential, ±0.4 kJ/mol)**

O=C[C@@H]1C[C@@H](F)CC[C@@H](/C=C/N2C[C@H](F)C[C@H](CO)C2)C1

{"conformer": "1", "shape": "O1-C2-C3-C4 3°; C8-C9-C10-C11 -100°; C10-C11-N12-C13 6°; C16-C17-C18-O19 45°; C17-C18-O19-H42 -84°", "relative_energy_kj_per_mol": 0.00}
{"conformer": "2", "shape": "O1-C2-C3-C4 2°; C8-C9-C10-C11 -117°; C10-C11-N12-C13 10°; C16-C17-C18-O19 -62°; C17-C18-O19-H42 178°", "relative_energy_kj_per_mol": 1.75}
{"conformer": "3", "shape": "O1-C2-C3-C4 3°; C8-C9-C10-C11 -122°; C10-C11-N12-C13 -147°; C16-C17-C18-O19 62°; C17-C18-O19-H42 -72°", "relative_energy_kj_per_mol": 3.17}
{"conformer": "4", "shape": "O1-C2-C3-C4 125°; C8-C9-C10-C11 -21°; C10-C11-N12-C13 -142°; C16-C17-C18-O19 167°; C17-C18-O19-H42 168°", "relative_energy_kj_per_mol": 3.33}
{"conformer": "5", "shape": "O1-C2-C3-C4 4°; C8-C9-C10-C11 136°; C10-C11-N12-C13 5°; C16-C17-C18-O19 61°; C17-C18-O19-H42 -162°", "relative_energy_kj_per_mol": 3.48}

O=C[C@@H]1C[C@@H](F)CC[C@@H](/C=C\N2C[C@H](F)C[C@@H](CO)C2)C1

{"conformer": "1", "shape": "O1-C2-C3-C4 7°; C8-C9-C10-C11 -107°; C10-C11-N12-C13 152°; C16-C17-C18-O19 62°; C17-C18-O19-H42 -178°", "relative_energy_kj_per_mol": 0.00}
{"conformer": "2", "shape": "O1-C2-C3-C4 129°; C8-C9-C10-C11 -177°; C10-C11-N12-C13 20°; C16-C17-C18-O19 -173°; C17-C18-O19-H42 67°", "relative_energy_kj_per_mol": 8.01}
{"conformer": "3", "shape": "O1-C2-C3-C4 123°; C8-C9-C10-C11 -146°; C10-C11-N12-C13 145°; C16-C17-C18-O19 -60°; C17-C18-O19-H42 83°", "relative_energy_kj_per_mol": 9.94}
{"conformer": "4", "shape": "O1-C2-C3-C4 105°; C8-C9-C10-C11 129°; C10-C11-N12-C13 -125°; C16-C17-C18-O19 52°; C17-C18-O19-H42 160°; hydrogen bond O19-H···O1 2.19 Å", "relative_energy_kj_per_mol": 13.14}
{"conformer": "5", "shape": "O1-C2-C3-C4 -116°; C8-C9-C10-C11 -137°; C10-C11-N12-C13 140°; C16-C17-C18-O19 -53°; C17-C18-O19-H42 -67°", "relative_energy_kj_per_mol": 15.77}

O=C(Oc1nc[nH]n1)C1CCC1

{"conformer": "1", "shape": "O1-C2-O3-C4 2°; C2-O3-C4-N5 89°; O1-C2-C9-C10 -2°", "relative_energy_kj_per_mol": 0.00}
{"conformer": "2", "shape": "O1-C2-O3-C4 -1°; C2-O3-C4-N5 -85°; O1-C2-C9-C10 36°", "relative_energy_kj_per_mol": 0.35}
{"conformer": "3", "shape": "O1-C2-O3-C4 1°; C2-O3-C4-N5 87°; O1-C2-C9-C10 95°", "relative_energy_kj_per_mol": 1.56}
{"conformer": "4", "shape": "O1-C2-O3-C4 -2°; C2-O3-C4-N5 -86°; O1-C2-C9-C10 50°", "relative_energy_kj_per_mol": 4.07}
{"conformer": "5", "shape": "O1-C2-O3-C4 1°; C2-O3-C4-N5 88°; O1-C2-C9-C10 -132°", "relative_energy_kj_per_mol": 4.79}

N#Cc1cnoc1[C@@H](NO)O[C@@H]1CNCC[C@@H]1NN

{"conformer": "1", "shape": "O6-C7-C8-N9 67°; C7-C8-N9-O10 44°; C8-N9-O10-H23 112°; C7-C8-O11-C12 173°; C8-O11-C12-C13 -76°; O11 on C12 equatorial; N18 on C17 axial", "relative_energy_kj_per_mol": 0.00}
{"conformer": "2", "shape": "O6-C7-C8-N9 -44°; C7-C8-N9-O10 -177°; C8-N9-O10-H23 -47°; C7-C8-O11-C12 108°; C8-O11-C12-C13 -166°; O11 on C12 equatorial; N18 on C17 axial", "relative_energy_kj_per_mol": 8.83}
{"conformer": "3", "shape": "O6-C7-C8-N9 74°; C7-C8-N9-O10 63°; C8-N9-O10-H23 53°; C7-C8-O11-C12 137°; C8-O11-C12-C13 -151°; O11 on C12 axial; N18 on C17 equatorial", "relative_energy_kj_per_mol": 10.42}
{"conformer": "4", "shape": "O6-C7-C8-N9 92°; C7-C8-N9-O10 -157°; C8-N9-O10-H23 123°; C7-C8-O11-C12 172°; C8-O11-C12-C13 -150°; O11 on C12 equatorial; N18 on C17 axial", "relative_energy_kj_per_mol": 10.95}
{"conformer": "5", "shape": "O6-C7-C8-N9 153°; C7-C8-N9-O10 -177°; C8-N9-O10-H23 -50°; C7-C8-O11-C12 110°; C8-O11-C12-C13 -165°; O11 on C12 equatorial; N18 on C17 axial", "relative_energy_kj_per_mol": 12.54}

N#Cc1cnoc1[C@@H](NO)O[C@H]1CNCC[C@@H]1NN

{"conformer": "1", "shape": "O6-C7-C8-N9 119°; C7-C8-N9-O10 53°; C8-N9-O10-H23 94°; C7-C8-O11-C12 -55°; C8-O11-C12-C13 118°; O11 on C12 equatorial; N18 on C17 equatorial", "relative_energy_kj_per_mol": 0.00}
{"conformer": "2", "shape": "O6-C7-C8-N9 37°; C7-C8-N9-O10 57°; C8-N9-O10-H23 -121°; C7-C8-O11-C12 136°; C8-O11-C12-C13 46°; O11 on C12 axial; N18 on C17 axial; hydrogen bond N9-H···N14 2.23 Å", "relative_energy_kj_per_mol": 0.10}
{"conformer": "3", "shape": "O6-C7-C8-N9 69°; C7-C8-N9-O10 -172°; C8-N9-O10-H23 128°; C7-C8-O11-C12 105°; C8-O11-C12-C13 -57°; O11 on C12 equatorial; N18 on C17 equatorial", "relative_energy_kj_per_mol": 1.88}
{"conformer": "4", "shape": "O6-C7-C8-N9 51°; C7-C8-N9-O10 44°; C8-N9-O10-H23 109°; C7-C8-O11-C12 162°; C8-O11-C12-C13 150°; O11 on C12 equatorial; N18 on C17 equatorial", "relative_energy_kj_per_mol": 3.16}
{"conformer": "5", "shape": "O6-C7-C8-N9 154°; C7-C8-N9-O10 -168°; C8-N9-O10-H23 -124°; C7-C8-O11-C12 145°; C8-O11-C12-C13 129°; O11 on C12 equatorial; N18 on C17 equatorial", "relative_energy_kj_per_mol": 11.33}

Nc1cc(/C=N\O)nc(NC(=O)Nc2cnns2)c1

{"conformer": "1", "shape": "H20-N1-C2-C3 -163°; C3-C4-C5-N6 2°; C5-N6-O7-H24 180°; N8-C9-N10-C11 1°; C9-N10-C11-O12 180°; hydrogen bond N13-H···N8 1.86 Å", "relative_energy_kj_per_mol": 0.00}
{"conformer": "2", "shape": "H20-N1-C2-C3 -20°; C3-C4-C5-N6 165°; C5-N6-O7-H24 -2°; N8-C9-N10-C11 -14°; C9-N10-C11-O12 -180°; hydrogen bond O7-H···N8 1.82 Å; hydrogen bond N13-H···N8 1.98 Å", "relative_energy_kj_per_mol": 12.23}
{"conformer": "3", "shape": "H20-N1-C2-C3 20°; C3-C4-C5-N6 -180°; C5-N6-O7-H24 0°; N8-C9-N10-C11 179°; C9-N10-C11-O12 0°; hydrogen bond O7-H···N8 1.75 Å", "relative_energy_kj_per_mol": 15.56}
{"conformer": "4", "shape": "H20-N1-C2-C3 -162°; C3-C4-C5-N6 3°; C5-N6-O7-H24 180°; N8-C9-N10-C11 177°; C9-N10-C11-O12 0°", "relative_energy_kj_per_mol": 17.17}